Conformers, computed (gas phase, atoms numbered as in the SMILES, hydrogens last, ±0.1 kcal/mol)

**CC(=O)N[C@@]12CCCC[C@@H]1C[C@@H]([N+](=O)[O-])[C@@H](S(N)(=O)=O)C2**

conformer: shape | ΔE (kcal/mol)
1: C1-C2-N4-C5 172°; C2-N4-C5-C6 63°; C11-C12-N13-O14 60°; C12-C16-S17-N18 -169°; C16-S17-N18-H39 120°; N4 on C5 axial; C21 on C5 equatorial; C11 on C10 axial; N4 on C5 equatorial; C6 on C5 axial; C9 on C10 equatorial; N13 on C12 axial; S17 on C16 equatorial | 0.00
2: C1-C2-N4-C5 175°; C2-N4-C5-C6 75°; C11-C12-N13-O14 -163°; C12-C16-S17-N18 175°; C16-S17-N18-H39 -67°; hydrogen bond N18-H···O3 2.02 Å | 3.11
3: C1-C2-N4-C5 168°; C2-N4-C5-C6 63°; C11-C12-N13-O14 27°; C12-C16-S17-N18 -72°; C16-S17-N18-H39 111° | 3.36
4: C1-C2-N4-C5 171°; C2-N4-C5-C6 59°; C11-C12-N13-O14 168°; C12-C16-S17-N18 -91°; C16-S17-N18-H39 -74°; hydrogen bond N18-H···O14 2.14 Å | 4.15
5: C1-C2-N4-C5 -178°; C2-N4-C5-C6 -177°; C11-C12-N13-O14 -95°; C12-C16-S17-N18 91°; C16-S17-N18-H39 -59°; hydrogen bond N18-H···O15 2.06 Å | 5.14

**CC(=O)N[C@@]12CCCC[C@@H]1C[C@H]([N+](=O)[O-])[C@@H](S(N)(=O)=O)C2**

1: C1-C2-N4-C5 175°; C2-N4-C5-C6 61°; C11-C12-N13-O14 119°; C12-C16-S17-N18 -65°; C16-S17-N18-H39 -117°; N4 on C5 axial; C21 on C5 equatorial; C11 on C10 axial; N4 on C5 equatorial; C6 on C5 axial; C9 on C10 equatorial; N13 on C12 equatorial; S17 on C16 equatorial | 0.00
2: C1-C2-N4-C5 -174°; C2-N4-C5-C6 -180°; C11-C12-N13-O14 82°; C12-C16-S17-N18 -97°; C16-S17-N18-H39 56°; N4 on C5 axial; C21 on C5 equatorial; C11 on C10 axial; N4 on C5 equatorial; C6 on C5 axial; C9 on C10 equatorial; N13 on C12 equatorial; S17 on C16 equatorial; hydrogen bond N18-H···O15 2.15 Å | 0.55
3: C1-C2-N4-C5 -179°; C2-N4-C5-C6 60°; C11-C12-N13-O14 -74°; C12-C16-S17-N18 -172°; C16-S17-N18-H39 -115°; N4 on C5 axial; C21 on C5 equatorial; C11 on C10 axial; N4 on C5 equatorial; C6 on C5 axial; C9 on C10 equatorial; N13 on C12 equatorial; S17 on C16 equatorial | 0.78
4: C1-C2-N4-C5 -176°; C2-N4-C5-C6 -178°; C11-C12-N13-O14 103°; C12-C16-S17-N18 -172°; C16-S17-N18-H39 -120°; N4 on C5 axial; C21 on C5 equatorial; C11 on C10 axial; N4 on C5 equatorial; C6 on C5 axial; C9 on C10 equatorial; N13 on C12 equatorial; S17 on C16 equatorial | 1.30
5: C1-C2-N4-C5 176°; C2-N4-C5-C6 -62°; C11-C12-N13-O14 102°; C12-C16-S17-N18 -54°; C16-S17-N18-H39 -106°; hydrogen bond N4-H···O19 1.99 Å | 1.79